# Reaction enthalpies from bond strengths (computed, isolated molecules, 298.15 K, bond dissociation enthalpies in kcal/mol, ±0.5 kcal/mol)

CCc1cccnc1S + hydrogen chloride (Cl) → CC(Cl)c1cccnc1S + hydrogen ([H][H])
Broken: C-H in CCc1cccnc1S 87.5, Cl-H in hydrogen chloride (Cl) 103.0
Formed: C-Cl in CC(Cl)c1cccnc1S 71.4, H-H in hydrogen ([H][H]) 104.1
ΔH = 190.5 - 175.5 = 15.0 kcal/mol